Calculated electron affinities of radicals (isolated molecules, 298.15 K, ±1.9 kJ/mol)

| radical | anion | electron affinity (kJ/mol) |
| --- | --- | --- |
| COC(=O)[CH]OCCl | COC(=O)[CH-]OCCl | 177.0 |
| COC(=O)[CH]OCN | COC(=O)[CH-]OCN | 138.2 |
| COC(=O)[CH]OCS | COC(=O)[CH-]OCS | 161.2 |
| COC(=O)COC[S] | COC(=O)COC[S-] | 229.6 |
| COCB([O])O | COCB([O-])O | 296.0 |